# Effects of one substituent (calculated, gas phase, 298.15 K, from a machine-learned potential, ±0.4 kcal/mol)

## Bond dissociation enthalpy

| substituent | molecule | product | bond dissociation enthalpy (kcal/mol) |
| --- | --- | --- | --- |
| chloro | CC(O)(C#N)CCl | C[C](O)CCl + [C]#N | 110.0 |
| phenyl | CC(O)(C#N)Cc1ccccc1 | C[C](O)Cc1ccccc1 + [C]#N | 113.7 |
| nitro | CC(O)(C#N)C[N+](=O)[O-] | C[C](O)C[N+](=O)[O-] + [C]#N | 108.8 |
| isopropyl | CC(C)CC(C)(O)C#N | C[C](O)CC(C)C + [C]#N | 111.9 |
| amino | CC(O)(C#N)CN | C[C](O)CN + [C]#N | 113.2 |
| H | CC(C)(O)C#N | C[C](C)O + [C]#N | 113.2 |
| phenoxy | CC(O)(C#N)COc1ccccc1 | C[C](O)COc1ccccc1 + [C]#N | 112.2 |
| ethynyl | C#CCC(C)(O)C#N | C#CC[C](C)O + [C]#N | 112.4 |

## Deprotonation enthalpy

| substituent | molecule | product | deprotonation enthalpy (kcal/mol) |
| --- | --- | --- | --- |
| methylthio | CSC(O)(C#N)CN(C)C | CSC([O-])(C#N)CN(C)C | 341.8 |
| methoxymethyl | COCC(O)(C#N)CN(C)C | COCC([O-])(C#N)CN(C)C | 353.8 |
| 4-methoxyphenyl | COc1ccc(C(O)(C#N)CN(C)C)cc1 | COc1ccc(C([O-])(C#N)CN(C)C)cc1 | 352.0 |
| chloromethyl | CN(C)CC(O)(C#N)CCl | CN(C)CC([O-])(C#N)CCl | 345.8 |
| 2-thienyl | CN(C)CC(O)(C#N)c1cccs1 | CN(C)CC([O-])(C#N)c1cccs1 | 349.4 |
| H | CN(C)CC(O)C#N | CN(C)CC([O-])C#N | 355.6 |
| 4-fluorophenyl | CN(C)CC(O)(C#N)c1ccc(F)cc1 | CN(C)CC([O-])(C#N)c1ccc(F)cc1 | 348.4 |
| 4-chlorophenyl | CN(C)CC(O)(C#N)c1ccc(Cl)cc1 | CN(C)CC([O-])(C#N)c1ccc(Cl)cc1 | 347.2 |
| 4-aminophenyl | CN(C)CC(O)(C#N)c1ccc(N)cc1 | CN(C)CC([O-])(C#N)c1ccc(N)cc1 | 353.9 |

| substituent | molecule | product | deprotonation enthalpy (kcal/mol) |
| --- | --- | --- | --- |
| methylsulfonyl | CS(=O)(=O)C1CN1 | CS(=O)(=O)[C-]1CN1 | 370.8 |
| methoxycarbonyl | COC(=O)C1CN1 | COC(=O)[C-]1CN1 | 385.6 |
| carboxy | O=C(O)C1CN1 | O=C(O)[C-]1CN1 | 383.8 |
| nitro | O=[N+]([O-])C1CN1 | O=[N+]([O-])[C-]1CN1 | 368.2 |
| carbamoyl | NC(=O)C1CN1 | NC(=O)[C-]1CN1 | 385.6 |
| formyl | O=CC1CN1 | O=C[C-]1CN1 | 377.8 |
| cyano | N#CC1CN1 | N#C[C-]1CN1 | 375.0 |
| acetyl | CC(=O)C1CN1 | CC(=O)[C-]1CN1 | 380.9 |